Enthalpies of homolysis (computed, gas phase, 298.15 K, machine-learned potential, ±2 kJ/mol):

NCC1CN(C=O)CCO1:

{"bond": "C-N", "radicals_formed": "amino radical ([NH2]) + [CH2]C1CN(C=O)CCO1", "enthalpy_of_homolysis_kj_per_mol": 364.8}
{"bond": "C-C", "radicals_formed": "[CH2]N + O=CN1C[CH]OCC1", "enthalpy_of_homolysis_kj_per_mol": 346.8}
{"bond": "C-N", "radicals_formed": "NCC1C[N]CCO1 + formyl radical ([CH]=O)", "enthalpy_of_homolysis_kj_per_mol": 392.1}
{"bond": "N-H", "radicals_formed": "[NH]CC1CN(C=O)CCO1 + hydrogen atom ([H])", "enthalpy_of_homolysis_kj_per_mol": 422.3}
{"bond": "C-H", "radicals_formed": "N[CH]C1CN(C=O)CCO1 + hydrogen atom ([H])", "enthalpy_of_homolysis_kj_per_mol": 384.4}
{"bond": "C-H", "radicals_formed": "NC[C]1CN(C=O)CCO1 + hydrogen atom ([H])", "enthalpy_of_homolysis_kj_per_mol": 405.4}
{"bond": "C-H", "radicals_formed": "NCC1[CH]N(C=O)CCO1 + hydrogen atom ([H])", "enthalpy_of_homolysis_kj_per_mol": 394.8}
{"bond": "C-H", "radicals_formed": "NCC1CN([C]=O)CCO1 + hydrogen atom ([H])", "enthalpy_of_homolysis_kj_per_mol": 395.0}
{"bond": "C-H", "radicals_formed": "NCC1CN(C=O)[CH]CO1 + hydrogen atom ([H])", "enthalpy_of_homolysis_kj_per_mol": 394.3}
{"bond": "C-H", "radicals_formed": "NCC1CN(C=O)C[CH]O1 + hydrogen atom ([H])", "enthalpy_of_homolysis_kj_per_mol": 408.7}

CC(=O)Nc1cccc2cc(C(C)(C)C)[nH]c12:

{"bond": "C-C", "radicals_formed": "methyl radical ([CH3]) + CC(C)(C)c1cc2cccc(N[C]=O)c2[nH]1", "enthalpy_of_homolysis_kj_per_mol": 374.3}
{"bond": "C-N", "radicals_formed": "acetyl radical (C[C]=O) + CC(C)(C)c1cc2cccc([NH])c2[nH]1", "enthalpy_of_homolysis_kj_per_mol": 336.5}
{"bond": "C-N", "radicals_formed": "CC([NH])=O + CC(C)(C)c1cc2ccc[c]c2[nH]1", "enthalpy_of_homolysis_kj_per_mol": 475.4}
{"bond": "C-C", "radicals_formed": "CC(=O)Nc1cccc2c[c][nH]c12 + tert-butyl radical (C[C](C)C)", "enthalpy_of_homolysis_kj_per_mol": 451.7}
{"bond": "C-C", "radicals_formed": "C[C](C)c1cc2cccc(NC(C)=O)c2[nH]1 + methyl radical ([CH3])", "enthalpy_of_homolysis_kj_per_mol": 310.3}
{"bond": "C-H", "radicals_formed": "[CH2]C(=O)Nc1cccc2cc(C(C)(C)C)[nH]c12 + hydrogen atom ([H])", "enthalpy_of_homolysis_kj_per_mol": 409.1}
{"bond": "N-H", "radicals_formed": "CC(=O)[N]c1cccc2cc(C(C)(C)C)[nH]c12 + hydrogen atom ([H])", "enthalpy_of_homolysis_kj_per_mol": 381.3}
{"bond": "C-H", "radicals_formed": "CC(=O)Nc1[c]ccc2cc(C(C)(C)C)[nH]c12 + hydrogen atom ([H])", "enthalpy_of_homolysis_kj_per_mol": 474.0}
{"bond": "C-H", "radicals_formed": "CC(=O)Nc1c[c]cc2cc(C(C)(C)C)[nH]c12 + hydrogen atom ([H])", "enthalpy_of_homolysis_kj_per_mol": 473.8}
{"bond": "C-H", "radicals_formed": "CC(=O)Nc1cc[c]c2cc(C(C)(C)C)[nH]c12 + hydrogen atom ([H])", "enthalpy_of_homolysis_kj_per_mol": 475.2}
{"bond": "C-H", "radicals_formed": "CC(=O)Nc1cccc2[c]c(C(C)(C)C)[nH]c12 + hydrogen atom ([H])", "enthalpy_of_homolysis_kj_per_mol": 499.7}
{"bond": "C-H", "radicals_formed": "[CH2]C(C)(C)c1cc2cccc(NC(C)=O)c2[nH]1 + hydrogen atom ([H])", "enthalpy_of_homolysis_kj_per_mol": 431.3}
{"bond": "N-H", "radicals_formed": "CC(=O)Nc1cccc2c1[N]C(C(C)(C)C)=C2 + hydrogen atom ([H])", "enthalpy_of_homolysis_kj_per_mol": 377.4}

CCCC(=O)C=CCCO:

{"bond": "C-C", "radicals_formed": "methyl radical ([CH3]) + [CH2]CC(=O)C=CCCO", "enthalpy_of_homolysis_kj_per_mol": 374.2}
{"bond": "C-C", "radicals_formed": "ethyl radical ([CH2]C) + [CH2]C(=O)C=CCCO", "enthalpy_of_homolysis_kj_per_mol": 347.6}
{"bond": "C-C", "radicals_formed": "[CH2]CC + O=[C]C=CCCO", "enthalpy_of_homolysis_kj_per_mol": 350.5}
{"bond": "C-C", "radicals_formed": "CCC[C]=O + [CH]=CCCO", "enthalpy_of_homolysis_kj_per_mol": 403.1}
{"bond": "C-C", "radicals_formed": "[CH]=CC(=O)CCC + [CH2]CO", "enthalpy_of_homolysis_kj_per_mol": 427.2}
{"bond": "C-C", "radicals_formed": "[CH2]C=CC(=O)CCC + [CH2]O", "enthalpy_of_homolysis_kj_per_mol": 293.0}
{"bond": "C-O", "radicals_formed": "[CH2]CC=CC(=O)CCC + hydroxyl radical ([OH])", "enthalpy_of_homolysis_kj_per_mol": 398.6}
{"bond": "C-H", "radicals_formed": "[CH2]CCC(=O)C=CCCO + hydrogen atom ([H])", "enthalpy_of_homolysis_kj_per_mol": 426.0}
{"bond": "C-H", "radicals_formed": "C[CH]CC(=O)C=CCCO + hydrogen atom ([H])", "enthalpy_of_homolysis_kj_per_mol": 415.0}
{"bond": "C-H", "radicals_formed": "CC[CH]C(=O)C=CCCO + hydrogen atom ([H])", "enthalpy_of_homolysis_kj_per_mol": 381.0}
{"bond": "C-H", "radicals_formed": "CCCC(=O)[C]=CCCO + hydrogen atom ([H])", "enthalpy_of_homolysis_kj_per_mol": 454.6}
{"bond": "C-H", "radicals_formed": "CCCC(=O)C=[C]CCO + hydrogen atom ([H])", "enthalpy_of_homolysis_kj_per_mol": 445.7}
{"bond": "C-H", "radicals_formed": "CCCC(=O)C=C[CH]CO + hydrogen atom ([H])", "enthalpy_of_homolysis_kj_per_mol": 353.9}
{"bond": "C-H", "radicals_formed": "CCCC(=O)C=CC[CH]O + hydrogen atom ([H])", "enthalpy_of_homolysis_kj_per_mol": 386.5}
{"bond": "O-H", "radicals_formed": "CCCC(=O)C=CCC[O] + hydrogen atom ([H])", "enthalpy_of_homolysis_kj_per_mol": 442.7}

CCNC(=O)COC:

{"bond": "C-C", "radicals_formed": "methyl radical ([CH3]) + [CH2]NC(=O)COC", "enthalpy_of_homolysis_kj_per_mol": 348.7}
{"bond": "C-N", "radicals_formed": "ethyl radical ([CH2]C) + COCC([NH])=O", "enthalpy_of_homolysis_kj_per_mol": 414.9}
{"bond": "C-N", "radicals_formed": "CC[NH] + COC[C]=O", "enthalpy_of_homolysis_kj_per_mol": 414.4}
{"bond": "C-C", "radicals_formed": "CCN[C]=O + [CH2]OC", "enthalpy_of_homolysis_kj_per_mol": 356.8}
{"bond": "C-O", "radicals_formed": "[CH2]C(=O)NCC + methoxy radical (C[O])", "enthalpy_of_homolysis_kj_per_mol": 347.5}
{"bond": "C-O", "radicals_formed": "CCNC(=O)C[O] + methyl radical ([CH3])", "enthalpy_of_homolysis_kj_per_mol": 349.1}
{"bond": "C-H", "radicals_formed": "[CH2]CNC(=O)COC + hydrogen atom ([H])", "enthalpy_of_homolysis_kj_per_mol": 427.5}
{"bond": "C-H", "radicals_formed": "C[CH]NC(=O)COC + hydrogen atom ([H])", "enthalpy_of_homolysis_kj_per_mol": 387.8}
{"bond": "N-H", "radicals_formed": "CC[N]C(=O)COC + hydrogen atom ([H])", "enthalpy_of_homolysis_kj_per_mol": 462.5}
{"bond": "C-H", "radicals_formed": "CCNC(=O)[CH]OC + hydrogen atom ([H])", "enthalpy_of_homolysis_kj_per_mol": 374.6}
{"bond": "C-H", "radicals_formed": "[CH2]OCC(=O)NCC + hydrogen atom ([H])", "enthalpy_of_homolysis_kj_per_mol": 405.8}